Calculated enthalpies of isomers of C14H15NO (isolated molecules, 298.15 K, ±0.3 kcal/mol)

| isomer | relative enthalpy (kcal/mol) |
| --- | --- |
| Nc1ccc([C@@H]2C=C[C@H]([C@H]3CO3)C=C2)cc1 | 0.0 |
| Nc1ccc([C@@H]2C=C[C@@H]([C@H]3CO3)C=C2)cc1 | 0.0 |